# Calculated bonds broken and formed (gas phase, 298.15 K, bond dissociation enthalpies in kJ/mol, from a machine-learned potential, ±2 kJ/mol)

O=C(O)N1CCOCC1 + hydrogen peroxide, OO -> O=C(O)O + ON1CCOCC1; broken C-N in O=C(O)N1CCOCC1 404.1, O-O in hydrogen peroxide, OO 209.5; formed C-O in O=C(O)O 465.2, N-O in ON1CCOCC1 263.2; ΔH 613.6 - 728.4 = -114.8 kJ/mol